Bond strengths (computed, isolated molecules, 298.15 K, some bonds left out, ±0.4 kcal/mol)

**OCc1ccno1**

{"bond": "C-O", "radicals_formed": "[OH] + [CH2]c1ccno1", "bond_dissociation_enthalpy_kcal_per_mol": 79.8}
{"bond": "C-H", "radicals_formed": "O[CH]c1ccno1 + [H]", "bond_dissociation_enthalpy_kcal_per_mol": 84.0}
{"bond": "O-H", "radicals_formed": "[O]Cc1ccno1 + [H]", "bond_dissociation_enthalpy_kcal_per_mol": 105.9}
{"bond": "C-C", "radicals_formed": "[CH2]O + [c]1ccno1", "bond_dissociation_enthalpy_kcal_per_mol": 106.5}
{"bond": "C-H", "radicals_formed": "OCc1c[c]no1 + [H]", "bond_dissociation_enthalpy_kcal_per_mol": 117.0}
{"bond": "C-H", "radicals_formed": "OCc1[c]cno1 + [H]", "bond_dissociation_enthalpy_kcal_per_mol": 121.6}

**Oc1cc(O)on1**

{"bond": "O-H", "radicals_formed": "[O]c1cc(O)no1 + [H]", "bond_dissociation_enthalpy_kcal_per_mol": 78.3}
{"bond": "O-H", "radicals_formed": "[O]c1cc(O)on1 + [H]", "bond_dissociation_enthalpy_kcal_per_mol": 92.3}
{"bond": "C-O", "radicals_formed": "[OH] + Oc1c[c]no1", "bond_dissociation_enthalpy_kcal_per_mol": 117.3}
{"bond": "C-O", "radicals_formed": "Oc1c[c]on1 + [OH]", "bond_dissociation_enthalpy_kcal_per_mol": 119.3}
{"bond": "C-H", "radicals_formed": "Oc1[c]c(O)on1 + [H]", "bond_dissociation_enthalpy_kcal_per_mol": 123.8}

**Oc1ccon1**

{"bond": "O-H", "radicals_formed": "[O]c1ccon1 + [H]", "bond_dissociation_enthalpy_kcal_per_mol": 93.6}
{"bond": "C-O", "radicals_formed": "[OH] + [c]1ccon1", "bond_dissociation_enthalpy_kcal_per_mol": 117.3}
{"bond": "C-H", "radicals_formed": "Oc1c[c]on1 + [H]", "bond_dissociation_enthalpy_kcal_per_mol": 118.5}
{"bond": "C-H", "radicals_formed": "Oc1[c]con1 + [H]", "bond_dissociation_enthalpy_kcal_per_mol": 122.5}

**Sc1cc(S)on1**

{"bond": "S-H", "radicals_formed": "[S]c1cc(S)no1 + [H]", "bond_dissociation_enthalpy_kcal_per_mol": 78.8}
{"bond": "C-S", "radicals_formed": "Sc1c[c]on1 + [SH]", "bond_dissociation_enthalpy_kcal_per_mol": 93.0}

**Sc1ccon1**

{"bond": "S-H", "radicals_formed": "[S]c1ccon1 + [H]", "bond_dissociation_enthalpy_kcal_per_mol": 84.6}
{"bond": "C-S", "radicals_formed": "[SH] + [c]1ccon1", "bond_dissociation_enthalpy_kcal_per_mol": 92.0}
{"bond": "C-H", "radicals_formed": "Sc1c[c]on1 + [H]", "bond_dissociation_enthalpy_kcal_per_mol": 118.5}
{"bond": "C-H", "radicals_formed": "Sc1[c]con1 + [H]", "bond_dissociation_enthalpy_kcal_per_mol": 122.0}

**[SiH3]c1ccno1**

{"bond": "Si-H", "radicals_formed": "[SiH2]c1ccno1 + [H]", "bond_dissociation_enthalpy_kcal_per_mol": 90.9}
{"bond": "C-Si", "radicals_formed": "[SiH3] + [c]1ccno1", "bond_dissociation_enthalpy_kcal_per_mol": 105.7}
{"bond": "C-H", "radicals_formed": "[SiH3]c1c[c]no1 + [H]", "bond_dissociation_enthalpy_kcal_per_mol": 117.1}
{"bond": "C-H", "radicals_formed": "[SiH3]c1[c]cno1 + [H]", "bond_dissociation_enthalpy_kcal_per_mol": 121.1}

**c1cc(C2CC2)no1**

{"bond": "C-H", "radicals_formed": "c1cc([C]2CC2)no1 + [H]", "bond_dissociation_enthalpy_kcal_per_mol": 102.1}
{"bond": "C-H", "radicals_formed": "[CH]1CC1c1ccon1 + [H]", "bond_dissociation_enthalpy_kcal_per_mol": 108.9}
{"bond": "C-H", "radicals_formed": "[c]1cc(C2CC2)no1 + [H]", "bond_dissociation_enthalpy_kcal_per_mol": 118.1}
{"bond": "C-C", "radicals_formed": "[c]1ccon1 + [CH]1CC1", "bond_dissociation_enthalpy_kcal_per_mol": 118.9}
{"bond": "C-H", "radicals_formed": "[c]1conc1C1CC1 + [H]", "bond_dissociation_enthalpy_kcal_per_mol": 120.9}

**c1cc(C2CCC2)on1**

{"bond": "C-H", "radicals_formed": "c1cc([C]2CCC2)on1 + [H]", "bond_dissociation_enthalpy_kcal_per_mol": 87.5}
{"bond": "C-H", "radicals_formed": "[CH]1CC(c2ccno2)C1 + [H]", "bond_dissociation_enthalpy_kcal_per_mol": 100.5}
{"bond": "C-H", "radicals_formed": "[CH]1CCC1c1ccno1 + [H]", "bond_dissociation_enthalpy_kcal_per_mol": 101.1}
{"bond": "C-C", "radicals_formed": "[c]1ccno1 + [CH]1CCC1", "bond_dissociation_enthalpy_kcal_per_mol": 113.2}
{"bond": "C-H", "radicals_formed": "[c]1cc(C2CCC2)on1 + [H]", "bond_dissociation_enthalpy_kcal_per_mol": 116.5}
{"bond": "C-H", "radicals_formed": "[c]1cnoc1C1CCC1 + [H]", "bond_dissociation_enthalpy_kcal_per_mol": 121.3}